# Conformers of C#CC(C)(C)CCc1ccccc1 (calculated, gas phase, atoms numbered as in the SMILES, hydrogens last, ±0.1 kcal/mol)

| conformer | shape | ΔE (kcal/mol) |
| --- | --- | --- |
| 1 | C2-C3-C6-C7 -61°; C3-C6-C7-C8 176°; C6-C7-C8-C9 -89° | 0.00 |
| 2 | C2-C3-C6-C7 63°; C3-C6-C7-C8 -175°; C6-C7-C8-C9 -79° | 0.11 |
| 3 | C2-C3-C6-C7 47°; C3-C6-C7-C8 67°; C6-C7-C8-C9 -115° | 1.04 |
| 4 | C2-C3-C6-C7 -179°; C3-C6-C7-C8 180°; C6-C7-C8-C9 -89° | 1.14 |
| 5 | C2-C3-C6-C7 70°; C3-C6-C7-C8 -66°; C6-C7-C8-C9 -65° | 1.90 |